Isomers, calculated (gas phase, 298.15 K, machine-learned potential, ±0.3 kcal/mol)

**C6H8OS**

isomer,enthalpy above the lowest of these (kcal/mol)
CC(=O)CC#CCS,0.0
CC#CCO/C=C\S,22.1
C#C/C=C\OCSC,23.2

**C8H15O2PS**

isomer,enthalpy above the lowest of these (kcal/mol)
CP(C)/C=C/[C@@H]1C[C@H]1S(C)(=O)=O,0.0
CP(C)/C=C\[C@@H]1C[C@H]1S(C)(=O)=O,0.6
CP(C)/C=C/[C@@H]1C[C@@H]1S(C)(=O)=O,1.3
CP(C)/C=C\[C@@H]1C[C@@H]1S(C)(=O)=O,1.6